# Calculated enthalpies of isomers (isolated molecules, 298.15 K, ±0.01 eV)

## C6H9BF3NO2

isomer: ΔH relative to the lowest isomer listed (eV)
- C=C[C@H](N/C=C\B(O)O)C(F)(F)F: 0.000
- C=C[C@H](N/C=C/B(O)O)C(F)(F)F: 0.081

## C8H14O2

- C1CC[C@H]2OCC[C@H]2OC1: 0.000
- C1CC[C@H]2OCC[C@@H]2OC1: 0.097

## C6H10N2O3

- O=C[C@H]1CCC[C@H]([N+](=O)[O-])N1: 0.000
- O=C[C@H]1CCC[C@@H]([N+](=O)[O-])N1: 0.122

## C13H23NO3S

- CO[C@H]1CCC[C@]2(C[C@H](O)/C=N\O)CCS[C@@H]2C1: 0.000
- CO[C@H]1CCC[C@]2(C[C@H](O)/C=N/O)CCS[C@@H]2C1: 0.004
- CO[C@H]1CCC[C@]2(C[C@@H](O)/C=N\O)CCS[C@@H]2C1: 0.051
- CO[C@H]1CCC[C@]2(C[C@@H](O)/C=N\O)CCS[C@H]2C1: 0.077